## Reaction enthalpies from bond strengths (calculated, gas phase, 298.15 K, bond dissociation enthalpies in kcal/mol, ±0.6 kcal/mol)

C=CC(CC(C=C)C(C)(C)C)C(=O)O + [H][H] -> C=CCC(C)(C)C + C=CC(C)C(=O)O; broken C-C in C=CC(CC(C=C)C(C)(C)C)C(=O)O 74.4, H-H in [H][H] 104.1; formed C-H in C=CCC(C)(C)C 85.7, C-H in C=CC(C)C(=O)O 102.5; ΔH 178.5 - 188.2 = -9.7 kcal/mol

CC(=O)C1CCN(N(C)C)C1 + S -> CS + CN(C)N1CCC(C=O)C1; broken C-C in CC(=O)C1CCN(N(C)C)C1 84.5, S-H in S 90.9; formed C-S in CS 74.4, C-H in CN(C)N1CCC(C=O)C1 89.4; ΔH 175.4 - 163.8 = 11.6 kcal/mol